Geometry (computed, gas phase, Å, at the energy minimum)

23
C10H10N2O
H -1.53 -2.17 2.37
H 1.86 2.36 -0.05
C 1.44 -2.44 -2.25
C -1.58 -0.02 2.35
O 2.01 -1.82 -3.13
C 0.70 -1.80 -1.18
N 1.19 2.36 -0.81
C -0.13 -0.12 0.01
H 1.47 -3.54 -2.22
C 0.04 -2.39 -0.12
C -0.49 -1.32 0.66
C -0.49 1.15 0.50
H -1.50 2.11 2.10
H -2.14 0.05 3.27
C -1.21 1.16 1.68
H -0.04 -3.44 0.07
H -0.86 2.49 -1.11
H 1.07 0.23 -1.68
C -0.17 2.40 -0.26
H -0.36 3.26 0.39
N 0.58 -0.44 -1.11
C -1.24 -1.26 1.85
H 1.36 3.19 -1.36

Structure: NCc1cccc2cc(C=O)[nH]c12

20
C6H8N4O2
C -0.30 0.81 -1.90
H -0.14 1.52 -2.70
H -0.60 -0.78 2.91
C -1.27 -0.18 -2.01
N -0.87 -1.06 0.05
C 0.11 -0.15 0.24
H 2.15 0.55 2.74
N -2.07 -0.26 -3.25
H 2.49 0.94 1.06
C 0.31 -1.15 2.43
C 1.70 0.82 1.79
H 1.18 1.78 1.91
H 0.09 -2.12 1.99
N 0.79 -0.24 1.41
N -1.55 -1.06 -1.09
H 1.09 -1.26 3.18
O -1.78 0.54 -4.13
C 0.42 0.83 -0.74
O -2.94 -1.10 -3.32
H 1.18 1.58 -0.57

Structure: CN(C)c1ccc([N+](=O)[O-])nn1

22
C10H9NOS
H 0.05 -1.28 -0.76
C 1.81 0.47 0.20
C 0.81 -0.28 1.00
H -1.03 0.05 1.98
O 1.35 -0.61 2.26
H 3.36 -3.82 0.06
H -0.41 -2.02 0.77
C -0.84 1.97 -0.86
C 1.54 -2.47 0.13
H 0.04 2.58 -0.79
N 2.58 1.08 -0.41
S -2.64 0.23 -0.35
C -2.82 1.17 -1.77
C -1.79 2.05 -1.92
C -0.40 0.61 1.29
H -0.04 1.49 1.82
H 2.05 -1.26 2.12
H -1.71 2.74 -2.74
C 0.41 -1.55 0.23
H -3.67 1.02 -2.42
C 2.51 -3.18 0.11
C -1.17 1.02 0.07

Structure: C#CC[C@@](O)(C#N)Cc1cccs1

22
C9H11FO
C 0.37 -1.98 0.29
H 0.63 -2.99 0.58
C -0.59 -1.28 1.01
C -0.93 0.02 0.63
C 0.66 -0.11 -1.19
C -0.30 0.60 -0.46
H -0.52 2.33 2.06
H 1.74 -1.04 -3.45
H 2.48 0.54 -3.79
C 2.17 -0.14 -3.01
C 1.00 -1.40 -0.81
H 1.74 -1.97 -1.36
H -0.55 1.60 -0.78
H -0.67 0.97 3.19
H -1.07 -1.74 1.86
O 1.21 0.56 -2.24
H -2.48 1.50 0.79
F -2.14 2.34 3.25
H -2.64 0.15 1.91
C -1.93 0.82 1.43
H 3.04 -0.41 -2.40
C -1.21 1.62 2.50

Structure: COc1cccc(CCF)c1

24
C12H11F
H 2.21 0.57 -0.84
C -1.24 2.36 -0.56
C -0.41 2.62 -1.77
C 0.25 -0.62 0.70
C 1.27 1.09 -0.78
H 1.49 1.98 -2.67
C 0.77 -1.26 1.82
H -0.30 -4.42 1.24
H -1.22 -3.31 -0.76
H 1.05 1.23 1.33
C 0.87 1.87 -1.78
H 0.98 -3.10 2.90
H -0.23 3.69 -1.90
H -0.87 -0.89 -1.11
C 0.47 0.86 0.47
F -1.16 2.24 -2.91
C -0.47 -1.37 -0.23
H -2.21 2.85 -0.53
H -1.49 1.44 1.30
C -0.14 -3.36 1.09
H 1.33 -0.68 2.55
C -0.85 1.59 0.44
C -0.66 -2.73 -0.04
C 0.57 -2.62 2.02

Structure: F[C@H]1C=C[C@@H](c2ccccc2)C=C1

24
C12H11F
C -0.35 -1.45 1.10
F -0.23 -4.32 -0.77
H -0.70 4.55 0.10
H 1.91 1.53 1.66
H -1.74 -3.03 1.01
H 1.98 -0.67 -1.35
H -1.31 0.44 -0.94
H -0.67 -1.14 2.09
C -0.41 3.51 0.18
C -0.95 -2.48 0.51
C -1.12 2.53 -0.50
C -0.57 -2.96 -0.85
C 1.16 -1.18 -0.86
H 1.25 3.90 1.49
H 1.61 -0.68 1.14
H -1.44 -2.93 -1.52
C 0.74 -0.64 0.48
C 0.34 0.82 0.38
C 0.68 3.15 0.96
C -0.75 1.20 -0.41
H -1.97 2.81 -1.11
C 0.57 -2.22 -1.45
C 1.06 1.81 1.06
H 0.91 -2.56 -2.42

Structure: F[C@H]1C=C[C@H](c2ccccc2)C=C1